# Calculated reaction enthalpies from bond strengths (gas phase, 298.15 K, bond dissociation enthalpies in kJ/mol, machine-learned potential, ±2 kJ/mol)

CNC(=O)OCOC + hydrogen peroxide, OO -> COCOC(=O)O + CNO
Broken: C-N in CNC(=O)OCOC 418.0, O-O in hydrogen peroxide, OO 209.5
Formed: C-O in COCOC(=O)O 464.2, N-O in CNO 263.8
ΔH = 627.5 - 728.0 = -100.5 kJ/mol